Calculated bond strengths of CCC(Cl)OC(C)=O (gas phase, 298.15 K, ±0.5 kcal/mol):

{"bond": "C-H", "radicals_formed": "[CH2]CC(Cl)OC(C)=O + [H] (hydrogen atom)", "bond_dissociation_enthalpy_kcal_per_mol": 102.0}
{"bond": "C-H", "radicals_formed": "CC[C](Cl)OC(C)=O + [H] (hydrogen atom)", "bond_dissociation_enthalpy_kcal_per_mol": 99.6}
{"bond": "C-H", "radicals_formed": "C[CH]C(Cl)OC(C)=O + [H] (hydrogen atom)", "bond_dissociation_enthalpy_kcal_per_mol": 99.1}
{"bond": "C-H", "radicals_formed": "[CH2]C(=O)OC(Cl)CC + [H] (hydrogen atom)", "bond_dissociation_enthalpy_kcal_per_mol": 98.5}
{"bond": "C-O", "radicals_formed": "CCC([O])Cl + C[C]=O (acetyl radical)", "bond_dissociation_enthalpy_kcal_per_mol": 97.2}
{"bond": "C-C", "radicals_formed": "CCC(Cl)O[C]=O + [CH3] (methyl radical)", "bond_dissociation_enthalpy_kcal_per_mol": 95.0}
{"bond": "C-C", "radicals_formed": "[CH2]C (ethyl radical) + CC(=O)O[CH]Cl", "bond_dissociation_enthalpy_kcal_per_mol": 91.1}
{"bond": "C-C", "radicals_formed": "[CH3] (methyl radical) + [CH2]C(Cl)OC(C)=O", "bond_dissociation_enthalpy_kcal_per_mol": 90.9}
{"bond": "C-O", "radicals_formed": "CC[CH]Cl + CC([O])=O", "bond_dissociation_enthalpy_kcal_per_mol": 87.8}
{"bond": "C-Cl", "radicals_formed": "CC[CH]OC(C)=O + [Cl] (chlorine atom)", "bond_dissociation_enthalpy_kcal_per_mol": 84.1}